# Calculated geometry and vibrations (gas phase, Å, at the energy minimum)

## O=C(N[C@@H]1CC[C@@H]2SCC[C@@H]2C1)c1nccc2c1CCCCC2, C19H26N2OS

Harmonic vibrations (cm^-1): 13, 24, 37, 60, 66, 102, 106, 138, 158, 173, 208, 216, 252, 268, 280, 297, 313, 342, 352, 375, 376, 388, 404, 434, 468, 477, 499, 519, 527, 565, 580, 605, 616, 634, 694, 705, 755, 756, 781, 790, 806, 811, 823, 840, 848, 862, 867, 884, 893, 917, 933, 948, 961, 980, 983, 985, 1000, 1011, 1024, 1029, 1048, 1078, 1097, 1100, 1111, 1115, 1116, 1121, 1145, 1159, 1187, 1187, 1212, 1220, 1222, 1228, 1238, 1242, 1269, 1280, 1288, 1291, 1300, 1312, 1314, 1316, 1336, 1346, 1357, 1366, 1370, 1375, 1378, 1380, 1394, 1395, 1402, 1404, 1410, 1450, 1482, 1486, 1488, 1489, 1491, 1494, 1494, 1500, 1502, 1508, 1515, 1554, 1611, 1632, 1722, 3013, 3014, 3020, 3025, 3029, 3030, 3031, 3034, 3036, 3054, 3055, 3064, 3066, 3071, 3074, 3078, 3083, 3085, 3088, 3091, 3107, 3127, 3170, 3174, 3191, 3598
Zero-point energy: 268.3 kcal/mol
Entropy at 298.15 K (vibrations below 60 cm^-1 counted as 60): 608.2 J/(mol K)
Rotational constants (GHz): 0.565, 0.117, 0.106

49
O=C(N[C@@H]1CC[C@@H]2SCC[C@@H]2C1)c1nccc2c1CCCCC2
O -1.744 0.330 -1.121
C -0.745 -0.135 -0.586
N 0.158 -0.881 -1.251
C 0.077 -1.074 -2.688
C 0.999 -2.217 -3.096
C 2.467 -1.840 -2.920
C 2.822 -0.612 -3.755
S 4.506 -0.008 -3.392
C 3.928 1.467 -2.477
C 2.442 1.251 -2.219
C 1.898 0.581 -3.480
C 0.417 0.196 -3.473
C -0.382 0.086 0.871
N 0.921 -0.126 1.123
C 1.374 0.094 2.351
C 0.555 0.531 3.381
C -0.799 0.722 3.142
C -1.302 0.491 1.849
C -2.781 0.627 1.597
C -3.615 -0.415 2.358
C -3.910 -0.056 3.810
C -2.689 0.070 4.713
C -1.696 1.151 4.271
H 1.000 -1.099 -0.742
H -0.959 -1.332 -2.908
H 0.759 -3.110 -2.517
H 0.807 -2.450 -4.146
H 3.112 -2.671 -3.208
H 2.695 -1.637 -1.871
H 2.785 -0.876 -4.814
H 4.096 2.350 -3.092
H 4.506 1.562 -1.561
H 2.304 0.621 -1.341
H 1.935 2.197 -2.025
H 2.046 1.296 -4.295
H 0.102 0.025 -4.506
H -0.188 1.021 -3.094
H 2.429 -0.083 2.515
H 0.969 0.712 4.363
H -2.966 0.542 0.534
H -3.103 1.629 1.897
H -4.567 -0.530 1.837
H -3.114 -1.385 2.306
H -4.453 0.894 3.828
H -4.584 -0.805 4.232
H -2.168 -0.889 4.777
H -3.029 0.309 5.722
H -1.065 1.427 5.116
H -2.251 2.048 3.983

## O=C(N[C@@H]1CC[C@@H]2SCC[C@H]2C1)c1nccc2c1CCCCC2, C19H26N2OS

Harmonic vibrations (cm^-1): 13, 23, 47, 50, 73, 98, 112, 125, 161, 180, 199, 213, 252, 267, 279, 290, 333, 341, 348, 365, 379, 400, 421, 454, 463, 484, 498, 507, 524, 528, 540, 587, 620, 636, 693, 698, 754, 755, 780, 802, 809, 818, 824, 846, 854, 860, 866, 893, 905, 916, 935, 949, 969, 981, 983, 984, 1000, 1003, 1033, 1048, 1066, 1075, 1098, 1109, 1114, 1119, 1124, 1128, 1158, 1171, 1184, 1188, 1200, 1215, 1225, 1234, 1238, 1252, 1272, 1279, 1284, 1292, 1295, 1311, 1312, 1317, 1324, 1344, 1358, 1371, 1373, 1376, 1378, 1381, 1390, 1394, 1395, 1402, 1411, 1450, 1482, 1484, 1487, 1490, 1490, 1494, 1495, 1501, 1502, 1504, 1506, 1550, 1612, 1633, 1721, 3002, 3011, 3013, 3020, 3026, 3026, 3030, 3034, 3035, 3038, 3038, 3058, 3065, 3067, 3075, 3080, 3084, 3085, 3088, 3092, 3097, 3126, 3167, 3170, 3191, 3591
Zero-point energy: 268.2 kcal/mol
Entropy at 298.15 K (vibrations below 60 cm^-1 counted as 60): 609.1 J/(mol K)
Rotational constants (GHz): 0.535, 0.105, 0.101

49
O=C(N[C@@H]1CC[C@@H]2SCC[C@H]2C1)c1nccc2c1CCCCC2
O 1.703 0.174 0.505
C 0.497 0.014 0.654
N -0.341 1.018 0.980
C 0.163 2.342 1.310
C -0.876 3.081 2.153
C -2.121 3.489 1.357
C -1.675 4.291 0.149
S -3.012 4.843 -0.955
C -1.997 4.632 -2.468
C -0.579 4.293 -2.002
C -0.743 3.474 -0.734
C 0.517 3.121 0.036
C -0.182 -1.331 0.525
N -1.383 -1.390 1.124
C -2.015 -2.557 1.152
C -1.472 -3.715 0.613
C -0.246 -3.658 -0.035
C 0.416 -2.421 -0.121
C 1.702 -2.328 -0.898
C 2.881 -3.007 -0.193
C 2.917 -4.520 -0.380
C 1.694 -5.282 0.122
C 0.378 -4.912 -0.579
H -1.278 0.738 1.228
H 1.075 2.204 1.893
H -0.403 3.982 2.551
H -1.153 2.463 3.009
H -2.680 2.613 1.016
H -2.792 4.068 1.993
H -1.135 5.177 0.499
H -2.418 3.817 -3.054
H -2.037 5.544 -3.057
H -0.031 5.210 -1.772
H -0.031 3.758 -2.777
H -1.268 2.547 -0.992
H 1.045 4.037 0.319
H 1.200 2.519 -0.564
H -2.983 -2.570 1.635
H -2.006 -4.652 0.694
H 1.942 -1.287 -1.076
H 1.548 -2.808 -1.869
H 2.858 -2.749 0.867
H 3.807 -2.591 -0.593
H 3.803 -4.919 0.118
H 3.040 -4.735 -1.446
H 1.871 -6.348 -0.027
H 1.575 -5.132 1.199
H 0.559 -4.810 -1.652
H -0.336 -5.727 -0.456

## O=C(N[C@@H]1CC[C@H]2SCC[C@@H]2C1)c1nccc2c1CCCCC2, C19H26N2OS

Harmonic vibrations (cm^-1): 13, 25, 32, 52, 60, 77, 100, 111, 127, 164, 202, 210, 226, 258, 278, 290, 335, 338, 344, 376, 392, 407, 411, 451, 459, 480, 498, 512, 526, 536, 551, 597, 620, 636, 673, 697, 753, 763, 770, 785, 789, 817, 823, 825, 853, 861, 872, 886, 895, 923, 934, 961, 983, 984, 985, 992, 1002, 1008, 1040, 1049, 1078, 1089, 1100, 1112, 1116, 1118, 1125, 1136, 1164, 1173, 1184, 1198, 1210, 1214, 1217, 1234, 1239, 1258, 1273, 1280, 1292, 1295, 1300, 1302, 1306, 1315, 1322, 1335, 1348, 1354, 1358, 1367, 1374, 1381, 1391, 1392, 1400, 1406, 1412, 1456, 1480, 1485, 1488, 1490, 1494, 1496, 1498, 1502, 1504, 1506, 1521, 1557, 1611, 1636, 1725, 2994, 3007, 3016, 3020, 3033, 3035, 3036, 3038, 3039, 3046, 3052, 3061, 3069, 3071, 3078, 3079, 3089, 3092, 3092, 3094, 3099, 3128, 3160, 3170, 3190, 3578
Zero-point energy: 268.2 kcal/mol
Entropy at 298.15 K (vibrations below 60 cm^-1 counted as 60): 618.2 J/(mol K)
Rotational constants (GHz): 0.743, 0.086, 0.082

49
O=C(N[C@@H]1CC[C@H]2SCC[C@@H]2C1)c1nccc2c1CCCCC2
O 1.447 0.064 -0.303
C 0.288 -0.321 -0.219
N -0.749 0.492 0.074
C -0.548 1.875 0.454
C -0.260 2.002 1.953
C -0.100 3.461 2.387
C -1.341 4.226 1.966
S -1.334 6.003 2.356
C -2.235 6.457 0.825
C -2.649 5.146 0.154
C -1.539 4.156 0.458
C -1.751 2.713 0.029
C -0.114 -1.761 -0.432
N -1.285 -2.097 0.134
C -1.676 -3.364 0.063
C -0.925 -4.350 -0.565
C 0.267 -4.003 -1.183
C 0.689 -2.661 -1.139
C 1.966 -2.305 -1.850
C 3.210 -2.794 -1.087
C 3.010 -4.112 -0.343
C 2.479 -5.275 -1.180
C 1.120 -5.026 -1.879
H -1.618 0.025 0.288
H 0.333 2.215 -0.094
H -1.088 1.547 2.504
H 0.639 1.430 2.184
H 0.776 3.908 1.912
H 0.051 3.517 3.465
H -2.212 3.775 2.451
H -1.563 7.027 0.186
H -3.088 7.081 1.081
H -2.801 5.287 -0.917
H -3.586 4.784 0.584
H -0.617 4.525 -0.007
H -2.660 2.320 0.499
H -1.883 2.639 -1.052
H -2.622 -3.602 0.531
H -1.275 -5.373 -0.577
H 2.037 -1.235 -2.001
H 1.937 -2.780 -2.832
H 4.037 -2.887 -1.794
H 3.490 -2.027 -0.364
H 2.328 -3.943 0.494
H 3.961 -4.414 0.101
H 3.214 -5.549 -1.939
H 2.377 -6.139 -0.522
H 0.570 -5.964 -1.949
H 1.294 -4.692 -2.902